Geometry and vibrations, computed (gas phase, Å, at the energy minimum):

**CN(C)c1c(CS[C@H]2CCOCCO2)[nH]c2c1O[C@@H](N)C[C@H]2Br, C15H24BrN3O3S**

Harmonic vibrations (cm^-1): 21, 28, 35, 53, 57, 63, 80, 102, 117, 121, 134, 150, 183, 210, 227, 234, 239, 249, 259, 273, 296, 319, 332, 342, 361, 374, 383, 405, 414, 423, 451, 476, 482, 515, 542, 560, 561, 586, 622, 633, 673, 706, 722, 735, 762, 787, 798, 808, 863, 866, 880, 883, 891, 940, 962, 971, 992, 1011, 1038, 1039, 1062, 1065, 1086, 1124, 1127, 1132, 1154, 1156, 1165, 1174, 1189, 1196, 1208, 1211, 1223, 1231, 1239, 1266, 1272, 1278, 1296, 1312, 1312, 1318, 1340, 1372, 1378, 1383, 1389, 1402, 1404, 1405, 1423, 1438, 1442, 1456, 1464, 1464, 1475, 1487, 1491, 1492, 1501, 1504, 1505, 1511, 1520, 1529, 1580, 1652, 1669, 2974, 2985, 3000, 3012, 3039, 3043, 3051, 3052, 3073, 3074, 3076, 3094, 3097, 3098, 3105, 3106, 3116, 3122, 3123, 3129, 3130, 3517, 3614, 3637
Zero-point energy: 10.723 eV
Entropy at 298.15 K (vibrations below 60 cm^-1 counted as 60): 676.5 J/(mol K)
Rotational constants (GHz): 0.241, 0.172, 0.130

47
C15H24BrN3O3S
C -1.264 4.283 1.252
O 1.921 -2.301 -0.763
C 0.471 2.768 1.844
H 2.506 -0.860 1.542
H 1.703 -4.373 0.911
H -2.793 2.938 1.855
H 3.668 -0.784 0.372
C 0.659 -1.897 -0.472
H 3.547 -3.133 0.036
C 0.590 -2.837 1.844
H -2.443 0.208 -1.978
C -0.232 -1.197 -1.340
H 1.166 3.188 1.108
H -0.971 1.160 1.899
C -2.069 2.251 -0.075
H -3.464 -0.994 -1.188
H -0.053 -3.596 2.277
C 2.710 -2.562 0.430
H 0.546 0.763 1.083
C -1.400 -1.021 -0.628
C -2.634 -0.304 -1.036
H 1.224 -2.310 -3.363
S -3.237 0.876 0.207
C -2.431 3.361 0.916
H -3.249 3.941 0.488
N -1.265 -1.610 0.599
H 0.762 1.103 -1.986
H -1.653 5.218 1.649
C 1.029 0.312 -2.682
O -0.725 1.857 -0.045
H 2.556 -3.642 2.275
H -2.217 2.590 -1.100
N 3.219 -1.382 1.050
C 0.009 -2.130 0.716
H -0.669 4.506 0.359
C -0.193 1.551 1.239
O -0.437 3.759 2.276
C 0.287 -1.790 -3.595
C 1.928 -3.430 1.413
H 0.361 -1.371 -4.598
H 1.084 0.729 -3.688
H -1.862 -1.391 1.378
H 2.018 -0.084 -2.417
H -0.526 -2.514 -3.581
Br 0.797 -1.606 3.441
N -0.008 -0.716 -2.653
H 1.033 2.472 2.730

**O=S(=O)(c1ccccc1)c1nnn[nH]1, C7H6N4O2S**

Harmonic vibrations (cm^-1): 30, 42, 54, 153, 167, 192, 276, 317, 336, 352, 405, 461, 469, 563, 620, 631, 639, 696, 724, 738, 751, 771, 861, 953, 987, 998, 1015, 1019, 1044, 1061, 1067, 1088, 1102, 1116, 1180, 1195, 1203, 1238, 1314, 1329, 1349, 1402, 1446, 1483, 1512, 1516, 1632, 1635, 3192, 3203, 3210, 3217, 3221, 3643
Zero-point energy: 3.770 eV
Entropy at 298.15 K (vibrations below 60 cm^-1 counted as 60): 445.4 J/(mol K)
Rotational constants (GHz): 1.129, 0.461, 0.421

20
C7H6N4O2S
N 1.288 0.135 -2.326
C 0.838 1.018 1.110
C -1.239 -0.253 1.042
N 0.265 -1.734 -2.669
H -1.699 2.755 2.526
C -1.891 0.794 1.683
N 0.349 -1.119 -3.854
H 1.893 1.077 0.884
H -2.942 0.711 1.915
C 0.119 -0.124 0.769
C 0.848 -0.957 -1.749
H 0.710 2.952 2.018
H -0.168 -2.636 -2.555
H -1.759 -1.160 0.773
O 2.327 -1.411 0.325
C -1.187 1.943 2.029
N 0.959 0.001 -3.638
O 0.164 -2.621 0.020
C 0.171 2.057 1.744
S 0.953 -1.426 -0.047